**Computed geometry (isolated molecules, Å, at the energy minimum)**

15
C4H7NO2Si
H 1.8791 -0.0798 0.5555
H 1.4692 -2.3669 -1.3012
Si 0.7411 -1.0932 -1.3979
C -0.0573 1.0229 0.5733
C 0.0145 -0.8959 1.3809
H 1.3593 -0.2386 -2.4311
C -1.0154 1.4421 -0.5077
O -2.2102 1.3046 -0.4235
O -0.0540 -2.0053 1.8292
N -0.6597 0.2713 1.6624
H 0.5109 1.9000 0.8930
H -0.6739 -1.3213 -1.7416
H -0.5522 1.9085 -1.3958
H -1.5897 0.3746 2.0372
C 0.8383 -0.2229 0.2672

Structure: O=C[C@H]1NC(=O)[C@H]1[SiH3]

43
C13H20N4O5S
C -0.9833 -0.7068 3.4869
H -1.0350 1.5386 0.4809
C -0.8122 -2.0810 3.5949
C -2.2009 -0.0994 0.1057
H 2.1081 3.2625 1.1742
N -1.3080 0.9696 -0.3115
H 2.6123 3.5610 -0.5174
N 0.6200 -4.8098 2.0021
O 0.7602 2.2556 -2.5605
C -1.5956 -2.2425 1.3292
C 0.8482 1.6876 -1.2938
H -0.4672 0.1210 -1.9918
O 0.6103 -0.4479 -0.3331
H -1.8534 -2.8323 0.4615
N -1.4203 -0.1001 2.3824
H 1.7947 -0.9316 -1.9689
C -0.3593 3.5569 -4.1891
H 1.2048 -5.2329 2.7069
H 2.5748 -1.0161 -0.3708
H -3.1704 0.3405 0.3442
O 0.7760 2.6425 -0.2618
C -1.7175 -0.8558 1.3213
O -1.7923 -5.1607 1.5558
H -0.1579 2.8094 -4.9541
H -0.7644 -0.0636 4.3293
H -1.2848 4.0718 -4.4423
H 2.4447 1.0234 0.8725
H -1.2949 2.1801 -2.8140
C -0.4820 2.9089 -2.8330
H 0.4533 4.2808 -4.1922
H -2.3444 -0.7859 -0.7294
C -0.1652 0.5526 -1.0290
S -0.9175 -4.6014 2.5337
C 2.2308 1.0084 -1.1325
C -1.1251 -2.8480 2.4825
H -0.6770 3.6471 -2.0544
H -0.4673 -2.5386 4.5097
N 2.7853 1.5807 0.0951
C 2.1306 2.8603 0.1666
H 2.8662 1.2309 -1.9870
H 0.6502 -5.2838 1.1121
O -0.9472 -4.9953 3.9042
C 1.8725 -0.4570 -0.9850

Structure: CCO[C@]12OCN[C@H]1CO[C@H]2NCc1cc(S(N)(=O)=O)ccn1

43
C13H20N4O5S
H -0.5981 -0.1794 3.5990
S -2.7256 -4.3678 -0.7682
O 0.1513 1.1454 1.4613
O 1.5587 2.0308 -1.6358
C -0.8316 0.8831 3.5959
N 2.3324 3.6899 1.0282
H -0.0071 -4.9506 -1.5843
O -2.4731 -5.7011 -1.2067
H -2.2359 -5.2408 1.2150
H -0.1537 0.6113 -3.1190
H -3.2109 -3.8679 1.3418
C -1.4357 -3.3466 -1.4130
C 0.1962 1.6413 2.7929
H 3.6880 2.5346 -0.0503
H -0.0303 2.7128 2.7960
H 3.9641 2.5468 1.7165
C 3.2137 2.5509 0.9310
C 1.1162 3.2110 0.3691
C -0.8085 0.2637 -2.3225
N -2.4595 -4.3272 0.8495
H 1.7479 -3.4209 -2.4875
H -1.8249 1.0199 3.1724
H 1.1979 1.4970 3.2002
C -0.1986 -3.8967 -1.7179
O -3.9599 -3.6978 -1.0179
O 2.4040 1.3759 1.0706
N -0.5015 1.0314 -1.1165
C -1.6668 -1.9993 -1.6278
H 0.2356 3.6992 0.7760
C 1.1088 1.6681 0.5975
C 0.7688 -3.0411 -2.2267
C 0.9077 1.0909 -0.8048
H -2.6368 -1.5689 -1.4214
H 1.4406 0.1476 -0.9336
N 0.5733 -1.7359 -2.4368
H 0.2138 3.6085 -1.5637
H 2.1250 3.8520 2.0063
H -0.8414 1.2407 4.6243
C -0.6262 -1.2212 -2.1411
H -1.0078 0.6826 -0.3128
C 1.1834 3.3244 -1.1550
H 1.9460 4.0298 -1.4734
H -1.8395 0.4739 -2.6068

Structure: CCO[C@]12OCN[C@H]1CO[C@@H]2NCc1cc(S(N)(=O)=O)ccn1

43
C13H20N4O5S
C -1.3460 0.6963 -4.1259
H -1.0415 -2.5850 2.8354
N -1.0298 -0.2200 -1.9294
C 2.1156 -1.7848 0.7584
O -2.4253 2.8201 -5.8378
H 3.0731 -2.0151 1.2293
C -1.0632 -1.6465 3.3902
H -1.7685 3.0604 -1.7387
H 1.7053 -3.7712 0.0471
C 2.4914 -1.1057 4.1842
C 1.8052 -2.7619 -0.3493
O 2.1704 -0.2955 2.9921
C -1.5873 1.9404 -3.5626
H 0.8768 -2.4930 -0.8521
O 1.0709 -1.8962 1.7327
H 2.6237 -0.3967 4.9981
H -1.1315 2.1069 0.4074
N 1.3755 -2.0031 4.4680
H -0.1979 -0.6448 0.1928
O -1.3727 -0.5410 2.5120
H -0.3146 4.8606 -4.4977
C -1.0692 -0.3504 -3.2568
H 2.6095 -2.7575 -1.0841
H -0.8743 -1.3422 -3.6432
C -1.2753 0.9837 -1.4021
C -0.1596 0.1368 2.0303
C -1.5615 2.0994 -2.1868
H -1.3865 0.5495 -5.1945
C 0.3004 -1.2288 3.8721
O -2.6363 4.2833 -3.8193
S -1.9239 3.3288 -4.6035
H -0.1238 1.1240 2.4938
H 0.1671 -0.3332 4.4849
H -1.8295 -1.6805 4.1596
N -0.1563 0.2739 0.6194
H -2.2289 0.7243 0.4766
H 2.1624 -0.7643 0.3799
N -0.4324 3.9413 -4.8967
H 3.4094 -1.6595 4.0047
H 1.4948 -2.8414 3.9095
H -0.1907 3.8894 -5.8749
C -1.2581 1.0684 0.0995
C 0.9332 -0.7692 2.5774

Structure: CCO[C@]12OCN[C@@H]1CO[C@@H]2NCc1cc(S(N)(=O)=O)ccn1

35
C12H18BrFO2S
C 0.7674 0.3474 0.4454
H -0.6378 0.0272 -1.0915
C -2.4655 -1.8350 -0.0122
C 0.9363 3.0443 0.3547
H -1.0580 -1.4730 1.5249
O -0.0874 -3.6067 0.5097
H -1.7380 1.0097 1.5804
C -1.6736 1.0267 0.4912
H 0.7157 3.0322 1.4212
H 2.8600 4.1426 0.8094
H 0.7087 -4.1532 -1.8754
S -3.3155 0.7862 -0.2099
C -0.6566 -0.0033 0.0013
H 2.5013 3.9078 -0.9107
C -3.5619 -0.8842 0.4106
C -1.0619 -1.4173 0.4336
C 2.7987 1.9920 0.1114
H 0.1455 3.5725 -0.1739
H -1.3736 2.0283 0.1935
H 2.1018 -3.5886 -0.9378
C -0.1423 -2.5319 -0.0311
O 0.5490 -2.2222 -1.1355
H 3.0989 1.6857 1.1125
H 1.7934 -2.9110 -2.5629
H -3.6244 -0.8734 1.5005
C 1.3413 -3.2975 -1.6573
C 1.3204 1.6299 -0.1457
H -2.6673 -2.8288 0.3926
H 1.4383 -0.4621 0.1700
F -2.4787 -1.9591 -1.3971
Br 0.9059 0.3601 2.4138
H -4.5127 -1.2362 0.0148
H 1.1462 1.5664 -1.2245
C 2.3924 3.4812 0.0848
H 3.5339 1.6434 -0.6107

Structure: COC(=O)[C@H]1[C@H]([C@H](Br)C2CCC2)CSC[C@H]1F